**Bonds broken and formed, calculated (gas phase, 298.15 K, bond dissociation enthalpies in kJ/mol, ±3 kJ/mol)**

O=C(O)C(=O)Cc1ccc(F)cc1 + chloromethane (CCl) -> methane (C) + O=C(O)C(=O)Cc1ccc(F)c(Cl)c1: ΔH -9.6 kJ/mol
  broken: H-C in O=C(O)C(=O)Cc1ccc(F)cc1 482.9, C-Cl in chloromethane (CCl) 349.7
  formed: H-C in methane (C) 438.0, C-Cl in O=C(O)C(=O)Cc1ccc(F)c(Cl)c1 404.2